Calculated isomers (gas phase, 298.15 K):

**C14H18N2 (±0.03 eV)**

isomer: ΔH relative to the lowest isomer listed (eV)
- N#C[C@](N)(Cc1ccccc1)CC1CCC1: 0.000
- CC(C)/C=C/N(C)Cc1ccc(C#N)cc1: 0.061
- CN(C)/C=C/C=C/C=C/c1ccc(N)cc1: 0.502
- C=C[C@H](N/C=C\C1CC1)c1ccc(N)cc1: 1.173

**C12H19N7SSi (±0.013 eV)**

- CS[C@H]1CN[C@@H](N[Si](C)(C)C)[C@@]1(C#N)C#Cc1nnn[nH]1: 0.000
- CS[C@H]1CN[C@@H](N[Si](C)(C)C)[C@]1(C#N)C#Cc1nnn[nH]1: 0.012
- CS[C@H]1CN[C@H](N[Si](C)(C)C)[C@@]1(C#N)C#Cc1nnn[nH]1: 0.037
- CS[C@H]1CN[C@H](N[Si](C)(C)C)[C@]1(C#N)C#Cc1nnn[nH]1: 0.050

**C19H33N3O2 (±0.015 eV)**

- O=C(O)N1CC[C@H]2CC[C@H]2[C@@H]1CN[C@H]1CCCCC[C@@H]2CNC[C@H]21: 0.000
- O=C(O)N1CC[C@H]2CC[C@H]2[C@H]1CN[C@@H]1CCCCC[C@H]2CNC[C@@H]21: 0.261
- O=C(O)N1CC[C@H]2CC[C@@H]2[C@H]1CN[C@H]1CCCCC[C@@H]2CNC[C@H]21: 0.459
- O=C(O)N1CC[C@H]2CC[C@@H]2[C@H]1CN[C@H]1CCCCC[C@H]2CNC[C@H]21: 0.539